Calculated bond strengths (gas phase, 298.15 K, some bonds left out, from a machine-learned potential, ±2 kJ/mol):

**O=C(O)CO[SiH2]B(O)O**

bond: radicals formed; bond dissociation enthalpy (kJ/mol)
B-O: O=C(O)CO[SiH2][B]O + hydroxyl radical, [OH]; 628
O-Si: [O]CC(=O)O + OB(O)[SiH2]; 478
C-O: O=[C]CO[SiH2]B(O)O + hydroxyl radical, [OH]; 475
O-H: [O]C(=O)CO[SiH2]B(O)O + hydrogen atom, [H]; 473
Si-H: O=C(O)CO[SiH]B(O)O + hydrogen atom, [H]; 387
C-C: O=[C]O + [CH2]O[SiH2]B(O)O; 382
B-Si: O=C(O)CO[SiH2] + O[B]O; 382
C-O: [CH2]C(=O)O + [O][SiH2]B(O)O; 371
C-H: O=C(O)[CH]O[SiH2]B(O)O + hydrogen atom, [H]; 367

**CS(=O)(=O)N1CCOC(Cl)C1**

C-H: [CH2]S(=O)(=O)N1CCOC(Cl)C1 + hydrogen atom, [H]; 431
C-H: CS(=O)(=O)N1C[CH]OC(Cl)C1 + hydrogen atom, [H]; 414
C-H: CS(=O)(=O)N1CCO[C](Cl)C1 + hydrogen atom, [H]; 413
C-H: CS(=O)(=O)N1[CH]COC(Cl)C1 + hydrogen atom, [H]; 400
C-Cl: CS(=O)(=O)N1C[CH]OCC1 + chlorine atom, [Cl]; 351
C-S: methyl radical, [CH3] + O=[S](=O)N1CCOC(Cl)C1; 307
N-S: C[S](=O)=O + ClC1C[N]CCO1; 298

**CC(=Cc1ccc(C#N)cc1)OC(F)(F)F**

C-C: CC(=Cc1cc[c]cc1)OC(F)(F)F + [C]#N; 561
C-F: CC(=Cc1ccc(C#N)cc1)O[C](F)F + fluorine atom, [F]; 530
C-C: [CH]=C(C)OC(F)(F)F + N#Cc1cc[c]cc1; 492
C-H: CC(=Cc1c[c]c(C#N)cc1)OC(F)(F)F + hydrogen atom, [H]; 479
C-H: CC(=Cc1[c]cc(C#N)cc1)OC(F)(F)F + hydrogen atom, [H]; 471
C-O: C[C]=Cc1ccc(C#N)cc1 + [O]C(F)(F)F; 442
C-C: methyl radical, [CH3] + N#Cc1ccc(C=[C]OC(F)(F)F)cc1; 435
C-H: CC(=[C]c1ccc(C#N)cc1)OC(F)(F)F + hydrogen atom, [H]; 433
C-H: [CH2]C(=Cc1ccc(C#N)cc1)OC(F)(F)F + hydrogen atom, [H]; 357
C-O: CC([O])=Cc1ccc(C#N)cc1 + F[C](F)F; 289

**COC(=O)C1CCCC1O**

O-H: COC(=O)C1CCCC1[O] + hydrogen atom, [H]; 448
C-O: methoxy radical, C[O] + O=[C]C1CCCC1O; 425
C-H: [CH2]OC(=O)C1CCCC1O + hydrogen atom, [H]; 417
C-H: COC(=O)C1CC[CH]C1O + hydrogen atom, [H]; 413
C-H: COC(=O)C1[CH]CCC1O + hydrogen atom, [H]; 407
C-H: COC(=O)C1C[CH]CC1O + hydrogen atom, [H]; 406
C-O: COC(=O)C1[CH]CCC1 + hydroxyl radical, [OH]; 398
C-H: COC(=O)C1CCC[C]1O + hydrogen atom, [H]; 391
C-C: CO[C]=O + OC1[CH]CCC1; 389
C-H: COC(=O)[C]1CCCC1O + hydrogen atom, [H]; 377
C-O: methyl radical, [CH3] + [O]C(=O)C1CCCC1O; 371

**CC(=O)OC(O)C=CC(=O)CO**

C-H: CC(=O)OC(O)[C]=CC(=O)CO + hydrogen atom, [H]; 465
C-H: CC(=O)OC(O)C=[C]C(=O)CO + hydrogen atom, [H]; 460
O-H: CC(=O)OC([O])C=CC(=O)CO + hydrogen atom, [H]; 456
O-H: CC(=O)OC(O)C=CC(=O)C[O] + hydrogen atom, [H]; 454
C-O: acetyl radical, C[C]=O + [O]C(O)C=CC(=O)CO; 418
C-C: CC(=O)O[CH]O + [CH]=CC(=O)CO; 416
C-C: [CH]=CC(O)OC(C)=O + O=[C]CO; 412
C-H: [CH2]C(=O)OC(O)C=CC(=O)CO + hydrogen atom, [H]; 408
C-C: methyl radical, [CH3] + O=[C]OC(O)C=CC(=O)CO; 397
C-O: [CH2]C(=O)C=CC(O)OC(C)=O + hydroxyl radical, [OH]; 377
C-O: CC(=O)O[CH]C=CC(=O)CO + hydroxyl radical, [OH]; 343
C-C: CC(=O)OC(O)C=C[C]=O + [CH2]O; 343
C-H: CC(=O)O[C](O)C=CC(=O)CO + hydrogen atom, [H]; 333
C-H: CC(=O)OC(O)C=CC(=O)[CH]O + hydrogen atom, [H]; 328
C-O: CC([O])=O + O=C(C=C[CH]O)CO; 267

**CC(=O)CS(=O)(=O)NCC#N**

C-C: [CH2]NS(=O)(=O)CC(C)=O + [C]#N; 471
N-H: CC(=O)CS(=O)(=O)[N]CC#N + hydrogen atom, [H]; 446
C-H: [CH2]C(=O)CS(=O)(=O)NCC#N + hydrogen atom, [H]; 404
C-H: CC(=O)[CH]S(=O)(=O)NCC#N + hydrogen atom, [H]; 404
C-H: CC(=O)CS(=O)(=O)N[CH]C#N + hydrogen atom, [H]; 371
C-C: methyl radical, [CH3] + N#CCNS(=O)(=O)C[C]=O; 367
C-C: acetyl radical, C[C]=O + [CH2]S(=O)(=O)NCC#N; 359
C-N: CC(=O)CS([NH])(=O)=O + [CH2]C#N; 340
N-S: CC(=O)C[S](=O)=O + N#CC[NH]; 324
C-S: [CH2]C(C)=O + N#CCN[S](=O)=O; 294

**C=CCC(C=C)=NO**

C-H: [CH]=CC(CC=C)=NO + hydrogen atom, [H]; 465
C-H: [CH]=CCC(C=C)=NO + hydrogen atom, [H]; 465
C-C: C=CC[C]=NO + vinyl radical, [CH]=C; 461
C-H: C=[C]CC(C=C)=NO + hydrogen atom, [H]; 452
C-H: C=[C]C(CC=C)=NO + hydrogen atom, [H]; 433
C-C: vinyl radical, [CH]=C + [CH2]C(C=C)=NO; 373
O-H: C=CCC(C=C)=N[O] + hydrogen atom, [H]; 351
C-H: C=C[CH]C(C=C)=NO + hydrogen atom, [H]; 348
C-C: allyl radical, [CH2]C=C + C=C[C]=NO; 335
N-O: C=CCC(=[N])C=C + hydroxyl radical, [OH]; 267

**N#CCNC(=O)Cc1ccccc1**

C-H: N#CCNC(=O)Cc1cc[c]cc1 + hydrogen atom, [H]; 474
C-H: N#CCNC(=O)Cc1[c]cccc1 + hydrogen atom, [H]; 472
C-H: N#CCNC(=O)Cc1c[c]ccc1 + hydrogen atom, [H]; 472
C-C: [C]#N + [CH2]NC(=O)Cc1ccccc1; 461
N-H: N#CC[N]C(=O)Cc1ccccc1 + hydrogen atom, [H]; 457
C-C: [CH2]C(=O)NCC#N + phenyl radical, [c]1ccccc1; 421
C-N: N#CC[NH] + O=[C]Cc1ccccc1; 411
C-H: N#CCNC(=O)[CH]c1ccccc1 + hydrogen atom, [H]; 373
C-N: [CH2]C#N + [NH]C(=O)Cc1ccccc1; 362
C-H: N#C[CH]NC(=O)Cc1ccccc1 + hydrogen atom, [H]; 354
C-C: N#CCN[C]=O + benzyl radical, [CH2]c1ccccc1; 328